Distorted molecules: computed positions (Å), relaxed positions (Å), forces (eV/Å, ±0.009) and work on the way back, half of force times distance (eV); atoms in the order of the SMILES, hydrogens last

O=C[C@H]1C(=O)N[C@H]1OC(F)(F)F

Positions:
O1 1.570 0.085 -2.868
C2 1.035 0.470 -1.860
C3 1.310 -0.149 -0.513
C4 1.678 0.864 0.604
O5 2.589 1.605 0.818
N6 0.530 0.553 1.296
C7 0.078 -0.451 0.369
O8 -1.137 -0.128 -0.305
C9 -2.255 -0.532 0.325
F10 -2.294 -0.135 1.491
F11 -2.355 -1.862 0.372
F12 -3.294 -0.053 -0.322
H13 0.327 1.312 -1.870
H14 2.015 -0.969 -0.613
H15 0.197 0.818 2.209
H16 0.010 -1.460 0.768

Relaxed positions:
O1 1.570 0.085 -2.868
C2 1.035 0.470 -1.860
C3 1.310 -0.149 -0.513
C4 1.678 0.864 0.604
O5 2.589 1.605 0.818
N6 0.530 0.553 1.296
C7 0.078 -0.451 0.369
O8 -1.137 -0.128 -0.305
C9 -2.255 -0.532 0.325
F10 -2.297 -0.100 1.593
F11 -2.355 -1.862 0.372
F12 -3.294 -0.053 -0.322
H13 0.327 1.312 -1.870
H14 2.015 -0.969 -0.613
H15 0.197 0.818 2.209
H16 0.010 -1.460 0.768

Forces:
O1 0.011 -0.006 -0.009
C2 -0.010 0.002 0.014
C3 0.007 0.002 0.007
C4 0.031 0.024 0.013
O5 -0.025 -0.020 -0.001
N6 0.001 0.020 0.038
C7 -0.129 -0.011 -0.099
O8 0.449 -0.020 -0.605
C9 0.181 -1.293 -3.766
F10 -0.195 1.906 5.451
F11 -0.021 -0.643 -0.413
F12 -0.349 0.032 -0.629
H13 -0.003 0.003 0.002
H14 0.003 0.000 -0.002
H15 0.033 0.008 -0.002
H16 0.014 -0.003 0.003

Work:
O1 0.000
C2 0.000
C3 0.000
C4 0.000
O5 0.000
N6 0.000
C7 0.000
O8 0.000
C9 0.000
F10 0.312
F11 0.000
F12 0.000
H13 0.000
H14 0.000
H15 0.000
H16 0.000

Sum of the work: 0.312 eV. Energy above the relaxed shape: 0.275 eV

C[Si](C)(C)[C@H](O)/C=C\c1ccc(N)cc1

Positions:
C1 0.796 -1.780 -1.066
Si2 0.949 -0.353 -2.184
C3 -0.181 -0.372 -3.604
C4 2.665 -0.057 -2.756
C5 0.434 1.329 -1.244
O6 0.505 2.391 -2.076
C7 1.354 1.535 -0.155
C8 1.246 1.101 1.252
C9 0.028 0.569 1.861
C10 -1.164 1.107 1.637
C11 -2.469 0.530 2.263
C12 -2.276 -0.632 2.938
N13 -3.401 -1.344 3.519
C14 -0.994 -1.221 3.115
C15 0.102 -0.590 2.557
H16 -0.231 -1.774 -0.640
H17 1.011 -2.640 -1.694
H18 1.499 -1.631 -0.265
H19 -1.243 -0.535 -3.329
H20 -0.088 0.542 -4.266
H21 0.031 -1.194 -4.244
H22 2.869 0.863 -3.373
H23 3.372 -0.035 -1.946
H24 3.051 -0.859 -3.347
H25 -0.579 1.075 -0.827
H26 0.317 3.248 -1.629
H27 2.349 1.945 -0.254
H28 2.092 1.298 1.912
H29 -1.347 2.048 1.173
H30 -3.334 0.951 2.107
H31 -3.262 -1.884 4.254
H32 -4.291 -0.693 3.590
H33 -0.855 -2.147 3.746
H34 1.045 -1.068 2.849

Relaxed positions:
C1 0.769 -1.720 -1.068
Si2 0.957 -0.236 -2.183
C3 -0.187 -0.356 -3.651
C4 2.725 -0.041 -2.747
C5 0.462 1.304 -1.181
O6 0.489 2.415 -2.096
C7 1.400 1.515 -0.038
C8 1.220 1.153 1.241
C9 0.009 0.543 1.823
C10 -1.261 1.103 1.667
C11 -2.385 0.514 2.226
C12 -2.274 -0.661 2.972
N13 -3.411 -1.293 3.481
C14 -1.007 -1.219 3.151
C15 0.111 -0.619 2.592
H16 -0.244 -1.792 -0.669
H17 0.982 -2.641 -1.614
H18 1.454 -1.663 -0.221
H19 -1.224 -0.468 -3.334
H20 -0.116 0.544 -4.262
H21 0.067 -1.213 -4.276
H22 2.838 0.875 -3.326
H23 3.409 0.004 -1.900
H24 3.029 -0.879 -3.378
H25 -0.556 1.141 -0.820
H26 0.297 3.213 -1.600
H27 2.358 1.941 -0.318
H28 2.058 1.279 1.920
H29 -1.370 2.027 1.114
H30 -3.358 0.971 2.093
H31 -3.235 -1.872 4.286
H32 -4.189 -0.675 3.642
H33 -0.900 -2.128 3.730
H34 1.084 -1.067 2.745

Forces:
C1 -0.967 0.403 0.060
Si2 -0.148 2.743 0.317
C3 -1.293 0.825 -1.128
C4 0.975 0.950 -0.788
C5 -0.501 -2.900 1.334
O6 -0.624 2.866 -2.118
C7 1.021 -1.793 6.924
C8 0.129 2.019 -4.278
C9 1.839 0.443 -1.449
C10 -6.353 0.077 1.792
C11 8.688 -0.962 -1.277
C12 -1.505 -2.276 1.916
N13 -2.528 5.733 -4.990
C14 -0.145 -0.037 0.235
C15 0.354 -3.191 2.732
H16 0.649 -0.410 -0.297
H17 -0.082 -0.450 0.425
H18 0.347 -0.356 0.364
H19 0.494 0.416 -0.008
H20 -0.175 -0.853 1.008
H21 0.363 -0.889 -0.686
H22 -0.631 -0.737 0.708
H23 0.218 0.244 0.710
H24 0.043 -0.824 -0.681
H25 0.522 0.518 -0.480
H26 0.177 -1.204 -0.269
H27 0.006 0.194 -0.989
H28 -0.063 -0.138 -0.320
H29 0.401 0.471 -0.560
H30 -4.413 2.251 -0.751
H31 0.907 -2.647 4.032
H32 2.651 -2.126 0.045
H33 -0.316 1.178 -0.909
H34 -0.046 0.465 -0.623

Work:
C1 0.025
Si2 0.160
C3 0.037
C4 0.033
C5 0.071
O6 0.061
C7 0.446
C8 0.074
C9 0.004
C10 0.335
C11 0.396
C12 0.064
N13 0.254
C14 0.005
C15 0.096
H16 0.004
H17 0.018
H18 0.006
H19 0.019
H20 0.004
H21 0.026
H22 0.022
H23 0.025
H24 0.018
H25 0.021
H26 0.015
H27 0.031
H28 0.001
H29 0.007
H30 0.081
H31 0.061
H32 0.117
H33 0.026
H34 0.032

Sum of the work: 2.596 eV. Energy above the relaxed shape: 2.648 eV

CC(=O)Cc1cccnc1C=O

Positions:
C1 2.346 -1.465 1.728
C2 1.537 -0.378 1.081
O3 2.033 0.621 0.616
C4 0.014 -0.685 1.055
C5 -0.675 0.241 0.047
C6 -1.519 1.275 0.437
C7 -2.151 2.052 -0.522
C8 -1.921 1.772 -1.864
N9 -1.118 0.791 -2.268
C10 -0.510 0.051 -1.332
C11 0.360 -1.003 -1.915
O12 1.012 -1.800 -1.276
H13 1.923 -1.738 2.695
H14 2.303 -2.346 1.087
H15 3.376 -1.144 1.845
H16 -0.340 -0.346 2.065
H17 -0.162 -1.661 0.911
H18 -1.675 1.470 1.490
H19 -2.810 2.860 -0.240
H20 -2.397 2.354 -2.641
H21 0.358 -1.002 -3.015

Relaxed positions:
C1 2.346 -1.465 1.728
C2 1.537 -0.378 1.081
O3 2.033 0.621 0.616
C4 0.028 -0.601 1.067
C5 -0.675 0.241 0.047
C6 -1.519 1.275 0.437
C7 -2.151 2.052 -0.522
C8 -1.921 1.772 -1.864
N9 -1.118 0.791 -2.268
C10 -0.510 0.051 -1.332
C11 0.360 -1.003 -1.915
O12 1.012 -1.800 -1.276
H13 1.923 -1.738 2.695
H14 2.303 -2.346 1.087
H15 3.376 -1.144 1.845
H16 -0.340 -0.346 2.065
H17 -0.162 -1.661 0.911
H18 -1.675 1.470 1.490
H19 -2.810 2.860 -0.240
H20 -2.397 2.354 -2.641
H21 0.358 -1.002 -3.015

Forces:
C1 0.115 0.051 0.083
C2 -0.222 -0.635 -0.145
O3 -0.387 -0.112 0.150
C4 0.693 5.639 0.868
C5 0.110 -0.936 0.129
C6 0.113 -0.076 0.107
C7 0.046 0.031 -0.047
C8 0.004 -0.014 0.050
N9 0.023 0.043 -0.035
C10 -0.047 0.057 -0.015
C11 -0.009 -0.021 0.016
O12 -0.003 -0.006 -0.026
H13 0.004 0.005 -0.014
H14 -0.006 0.012 -0.012
H15 0.028 -0.020 0.014
H16 0.171 -0.585 -0.634
H17 -0.607 -3.421 -0.511
H18 -0.029 -0.010 0.034
H19 0.014 -0.014 0.004
H20 -0.013 0.002 -0.018
H21 0.003 0.007 0.001

Work:
C1 0.000
C2 0.000
O3 0.000
C4 0.247
C5 0.000
C6 0.000
C7 0.000
C8 0.000
N9 0.000
C10 0.000
C11 0.000
O12 0.000
H13 0.000
H14 0.000
H15 0.000
H16 0.000
H17 0.000
H18 0.000
H19 0.000
H20 0.000
H21 0.000

Sum of the work: 0.247 eV. Energy above the relaxed shape: 0.234 eV

C=CC[C@H]1[C@H]2[C@@H](OC)[C@@H]12

Positions:
C1 -2.235 -1.270 -2.266
C2 -1.401 -0.577 -1.494
C3 -0.252 -1.173 -0.674
C4 -0.486 -0.877 0.871
C5 0.620 -0.705 1.823
C6 1.203 0.545 1.428
O7 1.922 0.668 0.257
C8 1.774 1.974 -0.283
C9 -0.287 0.493 1.467
H10 -2.132 -2.347 -2.332
H11 -3.003 -0.752 -2.802
H12 -1.480 0.543 -1.410
H13 -0.237 -2.267 -0.820
H14 0.647 -0.746 -0.979
H15 -1.341 -1.417 1.204
H16 0.637 -1.229 2.786
H17 1.601 1.159 2.218
H18 2.136 2.779 0.414
H19 2.403 2.052 -1.150
H20 0.757 2.174 -0.521
H21 -0.967 0.933 2.148

Relaxed positions:
C1 -2.212 -1.249 -2.242
C2 -1.371 -0.559 -1.473
C3 -0.269 -1.158 -0.657
C4 -0.482 -0.886 0.823
C5 0.611 -0.737 1.832
C6 1.197 0.558 1.447
O7 1.935 0.694 0.266
C8 1.787 1.989 -0.276
C9 -0.287 0.451 1.468
H10 -2.134 -2.325 -2.331
H11 -2.994 -0.759 -2.803
H12 -1.481 0.519 -1.402
H13 -0.240 -2.239 -0.815
H14 0.691 -0.748 -0.959
H15 -1.351 -1.414 1.210
H16 0.677 -1.214 2.794
H17 1.623 1.145 2.260
H18 2.110 2.757 0.434
H19 2.409 2.039 -1.165
H20 0.745 2.181 -0.546
H21 -0.964 0.956 2.136

Forces:
C1 0.343 0.088 0.407
C2 0.941 0.822 0.705
C3 -2.684 -0.346 1.217
C4 0.695 0.270 -2.675
C5 -0.552 -1.502 1.339
C6 -0.107 0.957 0.273
O7 0.282 0.491 -0.650
C8 1.217 0.450 1.037
C9 0.076 -1.095 -0.650
H10 -0.168 0.080 -0.142
H11 -0.317 -0.100 -0.286
H12 -0.082 -1.207 -0.163
H13 0.106 0.401 0.069
H14 1.552 0.567 -0.429
H15 -0.547 -0.303 0.518
H16 0.287 0.568 -0.436
H17 0.380 0.169 0.354
H18 -0.360 -0.771 -0.245
H19 0.109 -0.209 -0.466
H20 -0.937 0.137 -0.278
H21 -0.236 0.530 0.503

Work:
C1 0.010
C2 0.029
C3 0.031
C4 0.064
C5 0.033
C6 0.009
O7 0.005
C8 0.015
C9 0.023
H10 0.001
H11 -0.001
H12 0.014
H13 0.006
H14 0.029
H15 0.004
H16 0.008
H17 0.010
H18 0.011
H19 0.005
H20 0.010
H21 0.003

Sum of the work: 0.318 eV. Energy above the relaxed shape: 0.322 eV

CC(C)/C=C\N(C)CS

Positions:
C1 -1.185 -0.169 1.985
C2 0.253 -0.374 1.443
C3 1.209 -0.574 2.659
C4 0.583 0.803 0.585
C5 0.640 0.841 -0.736
N6 0.433 -0.163 -1.634
C7 0.858 0.131 -2.958
C8 -0.940 -0.619 -1.644
S9 -2.288 0.553 -2.070
H10 -1.286 0.663 2.636
H11 -1.460 -1.046 2.622
H12 -1.956 -0.095 1.224
H13 0.185 -1.241 0.777
H14 0.979 -1.333 3.120
H15 1.226 0.352 3.243
H16 2.176 -0.682 2.247
H17 0.886 1.701 1.207
H18 0.978 1.817 -1.122
H19 0.800 -0.872 -3.630
H20 0.383 0.956 -3.456
H21 1.915 0.331 -2.907
H22 -1.231 -0.975 -0.535
H23 -1.114 -1.373 -2.281
H24 -2.065 1.410 -1.039

Relaxed positions:
C1 -1.218 -0.203 2.018
C2 0.198 -0.365 1.464
C3 1.192 -0.548 2.608
C4 0.595 0.818 0.631
C5 0.705 0.879 -0.701
N6 0.405 -0.152 -1.617
C7 0.890 0.126 -2.959
C8 -0.952 -0.630 -1.598
S9 -2.251 0.589 -2.072
H10 -1.272 0.682 2.654
H11 -1.500 -1.067 2.621
H12 -1.955 -0.085 1.224
H13 0.239 -1.258 0.835
H14 0.919 -1.405 3.223
H15 1.198 0.336 3.250
H16 2.202 -0.700 2.233
H17 0.844 1.723 1.175
H18 1.064 1.800 -1.152
H19 0.769 -0.764 -3.575
H20 0.350 0.955 -3.430
H21 1.948 0.370 -2.913
H22 -1.208 -1.014 -0.618
H23 -1.054 -1.437 -2.323
H24 -2.107 1.346 -0.978

Forces:
C1 -0.082 -1.935 0.406
C2 -1.337 0.196 0.388
C3 1.397 8.172 -6.117
C4 0.822 0.448 2.313
C5 1.429 2.750 0.547
N6 -2.105 -1.418 -0.762
C7 1.432 -2.707 -2.047
C8 -0.732 1.552 5.513
S9 0.252 0.679 0.176
H10 0.181 1.060 0.467
H11 0.155 0.465 -0.478
H12 0.070 0.087 -0.264
H13 0.509 -0.186 0.426
H14 -2.470 -7.608 5.131
H15 -0.207 -0.359 0.164
H16 1.237 -0.203 -0.229
H17 -0.521 -0.818 -1.221
H18 -0.222 -0.511 -0.260
H19 -0.170 2.378 1.480
H20 -0.614 0.336 -0.175
H21 0.458 0.235 -0.134
H22 0.767 0.580 -2.688
H23 -0.152 -2.851 -2.286
H24 -0.099 -0.342 -0.351

Work:
C1 0.041
C2 0.042
C3 0.250
C4 0.061
C5 0.108
N6 0.015
C7 0.031
C8 0.123
S9 0.017
H10 0.016
H11 -0.008
H12 0.000
H13 0.028
H14 0.612
H15 0.006
H16 0.020
H17 0.021
H18 -0.001
H19 0.172
H20 0.008
H21 0.013
H22 0.109
H23 0.135
H24 0.002

Sum of the work: 1.820 eV. Energy above the relaxed shape: 1.730 eV